Conformers (calculated, gas phase, atoms numbered as in the SMILES, hydrogens last, ±0.004 eV)

C[C@H](C(=O)O)c1cc(Cl)co1:

conformer: shape | energy above the lowest (eV)
1: C1-C2-C3-O4 -4°; C2-C3-O5-H16 179°; C1-C2-C6-C7 -120° | 0.000
2: C1-C2-C3-O4 -69°; C2-C3-O5-H16 -178°; C1-C2-C6-C7 100° | 0.013
3: C1-C2-C3-O4 119°; C2-C3-O5-H16 179°; C1-C2-C6-C7 95° | 0.046
4: C1-C2-C3-O4 8°; C2-C3-O5-H16 6°; C1-C2-C6-C7 15° | 0.103
5: C1-C2-C3-O4 93°; C2-C3-O5-H16 -6°; C1-C2-C6-C7 -123° | 0.135

OB(O)/C=C/C=C/C=C/Cc1ccccc1:

1: H17-O1-B2-O3 -180°; O1-B2-O3-H18 0°; O1-B2-C4-C5 180°; C4-C5-C6-C7 180°; C6-C7-C8-C9 -180° | 0.000
2: H17-O1-B2-O3 0°; O1-B2-O3-H18 180°; O1-B2-C4-C5 0°; C4-C5-C6-C7 180°; C6-C7-C8-C9 180° | 0.011
3: H17-O1-B2-O3 0°; O1-B2-O3-H18 180°; O1-B2-C4-C5 -180°; C4-C5-C6-C7 -180°; C6-C7-C8-C9 -180° | 0.019